## Enthalpies of homolysis (computed, isolated molecules, 298.15 K, some bonds left out, machine-learned potential, ±2 kJ/mol)

### CS(=O)(=O)c1ccc2c(C(F)(F)F)c[nH]c2c1

| bond | radicals formed | enthalpy of homolysis (kJ/mol) |
| --- | --- | --- |
| C-S | [CH3] + O=[S](=O)c1ccc2c(C(F)(F)F)c[nH]c2c1 | 301 |
| C-S | C[S](=O)=O + FC(F)(F)c1c[nH]c2c[c]ccc12 | 351 |
| N-H | CS(=O)(=O)c1ccc2c(c1)[N]C=C2C(F)(F)F + [H] | 410 |
| C-H | [CH2]S(=O)(=O)c1ccc2c(C(F)(F)F)c[nH]c2c1 + [H] | 436 |
| C-H | CS(=O)(=O)c1c[c]c2c(C(F)(F)F)c[nH]c2c1 + [H] | 480 |
| C-H | CS(=O)(=O)c1[c]cc2c(C(F)(F)F)c[nH]c2c1 + [H] | 480 |
| C-H | CS(=O)(=O)c1[c]c2[nH]cc(C(F)(F)F)c2cc1 + [H] | 485 |
| C-C | CS(=O)(=O)c1ccc2[c]c[nH]c2c1 + F[C](F)F | 495 |
| C-H | CS(=O)(=O)c1ccc2c(C(F)(F)F)[c][nH]c2c1 + [H] | 506 |
| C-F | CS(=O)(=O)c1ccc2c([C](F)F)c[nH]c2c1 + [F] | 506 |

### CS(=O)(=O)c1ccc(N)nc1

| bond | radicals formed | enthalpy of homolysis (kJ/mol) |
| --- | --- | --- |
| C-S | [CH3] + Nc1ccc([S](=O)=O)cn1 | 300 |
| C-S | C[S](=O)=O + Nc1cc[c]cn1 | 357 |
| N-H | CS(=O)(=O)c1ccc([NH])nc1 + [H] | 411 |
| C-H | [CH2]S(=O)(=O)c1ccc(N)nc1 + [H] | 435 |
| C-N | CS(=O)(=O)c1cc[c]nc1 + [NH2] | 451 |
| C-H | CS(=O)(=O)c1[c]nc(N)cc1 + [H] | 455 |
| C-H | CS(=O)(=O)c1c[c]c(N)nc1 + [H] | 475 |
| C-H | CS(=O)(=O)c1[c]cc(N)nc1 + [H] | 477 |

### C=CC(Br)NC=CC1CCC1

| bond | radicals formed | enthalpy of homolysis (kJ/mol) |
| --- | --- | --- |
| C-Br | C=C[CH]NC=CC1CCC1 + [Br] | 219 |
| C-N | C=C[CH]Br + [NH]C=CC1CCC1 | 248 |
| C-H | C=CC(Br)NC=C[C]1CCC1 + [H] | 347 |
| C-H | C=C[C](Br)NC=CC1CCC1 + [H] | 353 |
| N-H | C=CC(Br)[N]C=CC1CCC1 + [H] | 361 |
| C-C | [CH]=C + Br[CH]NC=CC1CCC1 | 407 |
| C-H | C=CC(Br)NC=CC1C[CH]C1 + [H] | 420 |
| C-H | C=CC(Br)NC=CC1[CH]CC1 + [H] | 421 |
| C-N | C=CC([NH])Br + [CH]=CC1CCC1 | 427 |
| C-C | [CH]=CNC(Br)C=C + [CH]1CCC1 | 435 |
| C-H | C=[C]C(Br)NC=CC1CCC1 + [H] | 450 |
| C-H | C=CC(Br)N[C]=CC1CCC1 + [H] | 453 |
| C-H | C=CC(Br)NC=[C]C1CCC1 + [H] | 458 |
| C-H | [CH]=CC(Br)NC=CC1CCC1 + [H] | 465 |

### Brc1cccc2cc[nH]c12

| bond | radicals formed | enthalpy of homolysis (kJ/mol) |
| --- | --- | --- |
| C-Br | [Br] + [c]1cccc2cc[nH]c12 | 353 |
| N-H | Brc1cccc2c1[N]C=C2 + [H] | 398 |
| C-H | Brc1c[c]cc2cc[nH]c12 + [H] | 473 |
| C-H | Brc1cc[c]c2cc[nH]c12 + [H] | 475 |
| C-H | Brc1[c]ccc2cc[nH]c12 + [H] | 478 |
| C-H | Brc1cccc2c[c][nH]c12 + [H] | 500 |
| C-H | Brc1cccc2[c]c[nH]c12 + [H] | 502 |

### C=COCCF

| bond | radicals formed | enthalpy of homolysis (kJ/mol) |
| --- | --- | --- |
| C-O | C=C[O] + [CH2]CF | 272 |
| C-C | [CH2]OC=C + [CH2]F | 374 |
| C-H | C=CO[CH]CF + [H] | 401 |
| C-H | C=COC[CH]F + [H] | 418 |
| C-O | [CH]=C + [O]CCF | 422 |
| C-H | C=[C]OCCF + [H] | 458 |
| C-F | [CH2]COC=C + [F] | 468 |
| C-H | [CH]=COCCF + [H] | 473 |

### CC(C)(C)C(O)C(=O)OCCN

| bond | radicals formed | enthalpy of homolysis (kJ/mol) |
| --- | --- | --- |
| C-C | C[C](C)C + NCCOC(=O)[CH]O | 305 |
| C-C | [CH2]OC(=O)C(O)C(C)(C)C + [CH2]N | 351 |
| C-H | CC(C)(C)[C](O)C(=O)OCCN + [H] | 360 |
| C-C | [CH3] + C[C](C)C(O)C(=O)OCCN | 364 |
| C-N | [CH2]COC(=O)C(O)C(C)(C)C + [NH2] | 366 |
| C-H | CC(C)(C)C(O)C(=O)OC[CH]N + [H] | 373 |
| C-C | CC(C)(C)[CH]O + NCCO[C]=O | 377 |
| C-O | CC(C)(C)[CH]C(=O)OCCN + [OH] | 380 |
| C-H | CC(C)(C)C(O)C(=O)O[CH]CN + [H] | 413 |
| C-O | CC(C)(C)C(O)[C]=O + NCC[O] | 420 |
| N-H | CC(C)(C)C(O)C(=O)OCC[NH] + [H] | 424 |
| C-H | [CH2]C(C)(C)C(O)C(=O)OCCN + [H] | 427 |
| O-H | CC(C)(C)C([O])C(=O)OCCN + [H] | 457 |

### CCCOP(=O)(O)O

| bond | radicals formed | enthalpy of homolysis (kJ/mol) |
| --- | --- | --- |
| C-C | [CH2]C + [CH2]OP(=O)(O)O | 379 |
| C-C | [CH3] + [CH2]COP(=O)(O)O | 381 |
| C-O | [CH2]CC + [O]P(=O)(O)O | 393 |
| C-H | CC[CH]OP(=O)(O)O + [H] | 413 |
| C-H | C[CH]COP(=O)(O)O + [H] | 418 |
| C-H | [CH2]CCOP(=O)(O)O + [H] | 426 |
| O-P | CCC[O] + O=[P](O)O | 473 |
| O-H | CCCOP([O])(=O)O + [H] | 478 |
| O-P | CCCO[P](=O)O + [OH] | 517 |

### CC(=O)c1cccc(NC(=O)CF)c1

| bond | radicals formed | enthalpy of homolysis (kJ/mol) |
| --- | --- | --- |
| C-C | [CH3] + O=[C]c1cccc(NC(=O)CF)c1 | 358 |
| C-N | CC(=O)c1cccc([NH])c1 + O=[C]CF | 367 |
| C-C | CC(=O)c1cccc(N[C]=O)c1 + [CH2]F | 372 |
| C-H | CC(=O)c1cccc(NC(=O)[CH]F)c1 + [H] | 398 |
| C-H | [CH2]C(=O)c1cccc(NC(=O)CF)c1 + [H] | 404 |
| C-C | C[C]=O + O=C(CF)Nc1c[c]ccc1 | 411 |
| N-H | CC(=O)c1cccc([N]C(=O)CF)c1 + [H] | 427 |
| C-F | [CH2]C(=O)Nc1cccc(C(C)=O)c1 + [F] | 452 |
| C-H | CC(=O)c1[c]c(NC(=O)CF)ccc1 + [H] | 470 |
| C-H | CC(=O)c1[c]ccc(NC(=O)CF)c1 + [H] | 472 |
| C-H | CC(=O)c1c[c]cc(NC(=O)CF)c1 + [H] | 473 |
| C-H | CC(=O)c1cc[c]c(NC(=O)CF)c1 + [H] | 475 |
| C-N | CC(=O)c1c[c]ccc1 + [NH]C(=O)CF | 480 |